Enthalpies of homolysis of C1OCC2SCCC2O1 (computed, gas phase, 298.15 K, from a machine-learned potential, ±0.5 kcal/mol):

bond  radicals formed                         enthalpy of homolysis (kcal/mol)
C-H   C1OC[C]2SCCC2O1 + hydrogen atom ([H])   91.6
C-H   [CH]1CC2OCOCC2S1 + hydrogen atom ([H])  92.6
C-H   [CH]1OCOC2CCSC12 + hydrogen atom ([H])  94.6
C-H   [CH]1OCC2SCCC2O1 + hydrogen atom ([H])  96.1
C-H   C1OCC2SCC[C]2O1 + hydrogen atom ([H])   96.4
C-H   [CH]1CSC2COCOC12 + hydrogen atom ([H])  99.6